Calculated isomers of C14H13NO (isolated molecules, 298.15 K, ±0.3 kcal/mol)

{"isomer": "N#Cc1ccc([C@H]2C[C@H]2/C=C/[C@@H]2CO2)cc1", "delta_h_relative_to_the_lowest_isomer_listed_kcal_per_mol": 0.0}
{"isomer": "N#Cc1ccc([C@H]2C[C@H]2/C=C/[C@H]2CO2)cc1", "delta_h_relative_to_the_lowest_isomer_listed_kcal_per_mol": 0.0}
{"isomer": "N#Cc1ccc([C@H]2C[C@H]2/C=C\\[C@H]2CO2)cc1", "delta_h_relative_to_the_lowest_isomer_listed_kcal_per_mol": 1.5}
{"isomer": "N#Cc1ccc([C@H]2C[C@H]2/C=C\\[C@@H]2CO2)cc1", "delta_h_relative_to_the_lowest_isomer_listed_kcal_per_mol": 1.6}